Effects of one substituent (computed, isolated molecules, 298.15 K, from a machine-learned potential, ±0.02 eV):

Bond dissociation enthalpy

substituent,molecule,product,bond dissociation enthalpy (eV)
chloro,O=C(CC(F)F)SCCl,O=[C]CC(F)F + [S]CCl,3.285
H,CSC(=O)CC(F)F,C[S] + O=[C]CC(F)F,3.309
chloromethyl,O=C(CC(F)F)SCCCl,O=[C]CC(F)F + [S]CCCl,3.332
cyanomethyl,N#CCCSC(=O)CC(F)F,N#CCC[S] + O=[C]CC(F)F,3.343
methoxycarbonyl,COC(=O)CSC(=O)CC(F)F,COC(=O)C[S] + O=[C]CC(F)F,3.360
dihydroxyboryl,O=C(CC(F)F)SCB(O)O,O=[C]CC(F)F + OB(O)C[S],3.382

substituent,molecule,product,bond dissociation enthalpy (eV)
trifluoromethoxy,O=C(OCCCO)OCOC(F)(F)F,O=C(O[CH]CCO)OCOC(F)(F)F + [H],4.298
dihydroxyboryl,O=C(OCCCO)OCB(O)O,O=C(O[CH]CCO)OCB(O)O + [H],4.309
H,COC(=O)OCCCO,COC(=O)O[CH]CCO + [H],4.381
silyl,O=C(OC[SiH3])OCCCO,O=C(O[CH]CCO)OC[SiH3] + [H],4.387
fluoro,O=C(OCF)OCCCO,O=C(O[CH]CCO)OCF + [H],4.398
cyanomethyl,N#CCCOC(=O)OCCCO,N#CCCOC(=O)O[CH]CCO + [H],4.399
4-chlorophenyl,O=C(OCCCO)OCc1ccc(Cl)cc1,O=C(O[CH]CCO)OCc1ccc(Cl)cc1 + [H],4.424

Proton affinity

substituent,molecule,product,proton affinity (eV)
trifluoromethyl,O=C(O)CC(F)(F)F,OC(=[OH+])CC(F)(F)F,7.880
H,CC(=O)O (acetic acid),CC(O)=[OH+],8.152
isopropyl,CC(C)CC(=O)O,CC(C)CC(O)=[OH+],8.373
silyl,O=C(O)C[SiH3],OC(=[OH+])C[SiH3],8.430
4-chlorophenyl,O=C(O)Cc1ccc(Cl)cc1,OC(=[OH+])Cc1ccc(Cl)cc1,8.481
4-fluorophenyl,O=C(O)Cc1ccc(F)cc1,OC(=[OH+])Cc1ccc(F)cc1,8.491
formyl,O=CCC(=O)O,O=CCC(O)=[OH+],8.520
propargyl,C#CCCC(=O)O,C#CCCC(O)=[OH+],8.544